Calculated bond lengths and angles of CC(=O)CC(=O)NC1CCC1 (gas phase, atoms numbered as in the SMILES, hydrogens last)

bond: length (Å)
C1-C2: 1.502
C2=O3: 1.215
C2-C4: 1.516
C4-C5: 1.527
C5=O6: 1.219
C5-N7: 1.350
N7-C8: 1.436
C8-C9: 1.544
C9-C10: 1.545
C10-C11: 1.545
C11-C8: 1.540

angle: value (degrees)
C1-C2-O3: 121.8
C1-C2-C4: 116.2
O3-C2-C4: 122.1
C2-C4-C5: 117.3
C4-C5-O6: 119.8
C4-C5-N7: 115.7
O6-C5-N7: 124.5
C5-N7-C8: 122.6
N7-C8-C9: 119.5
N7-C8-C11: 118.1
C9-C8-C11: 88.4
C8-C9-C10: 87.6
C9-C10-C11: 88.2
C10-C11-C8: 87.7